**Computed geometry (isolated molecules, Å, at the energy minimum)**

**O=C(O[C@@H]1CC[C@@H]2CCC[C@H]2C1)c1nnsn1, C11H15N3O2S**

32
O=C(O[C@@H]1CC[C@@H]2CCC[C@H]2C1)c1nnsn1
N -2.2383 4.5243 0.6911
C 3.3095 -0.6192 -0.1490
H 3.8716 0.3110 -0.2123
O -2.9046 0.8472 -1.9422
H 0.8289 0.5997 -0.3046
H 0.1448 -1.4866 2.6924
C 2.5375 -0.7073 1.1914
C -1.3103 -1.4075 1.1016
H -0.0621 0.1135 1.9908
H -0.5571 -0.3959 -2.1330
H -0.2722 -1.9952 -1.4600
N -3.2546 3.5805 -1.3222
C 0.9201 -0.4697 -0.5315
C 2.2368 -0.7015 -1.2640
H 3.0249 -1.3584 1.9159
H 2.2275 -1.6993 -1.7090
H 1.2004 -2.2662 0.5727
C -2.5749 2.7479 -0.5574
C 1.1472 -1.1904 0.7936
C -0.0030 -0.9516 1.7528
C -2.4420 1.3026 -0.9315
C -1.5435 -0.7763 -0.2612
H -2.4499 -1.1660 -0.7214
S -3.1615 5.0142 -0.5990
O -1.7629 0.6406 -0.0034
N -1.9982 3.2597 0.5740
C -0.3568 -0.9341 -1.2059
H 2.4104 0.0118 -2.0687
H 4.0292 -1.4306 -0.2433
H -2.1647 -1.1887 1.7424
H 2.4524 0.2820 1.6461
H -1.2846 -2.4906 0.9548

Rotational constants (GHz): 0.837, 0.215, 0.203

**O=C(O[C@@H]1CC[C@@H]2CCCC[C@@H]21)[C@@H]1CCO[C@@H](F)[C@H]1O, C15H23FO4**

43
O=C(O[C@@H]1CC[C@@H]2CCCC[C@@H]21)[C@@H]1CCO[C@@H](F)[C@H]1O
C 0.1928 1.2471 2.4347
H -1.4515 -3.1129 -3.6528
H 0.1598 -3.2842 -1.9205
C -0.5631 -2.4855 -3.7678
C 0.9765 3.3719 3.4685
H 0.1742 3.9626 3.0219
H 1.8493 0.0835 -1.1796
H 0.3595 -2.0616 0.2949
O -1.3761 -0.0254 3.8045
O -0.0481 -0.0594 0.4795
C -0.2392 0.8086 3.8291
C 0.6106 0.0339 1.6401
H -0.7124 1.7284 5.7374
C -0.4879 2.0190 4.7145
C -1.8495 -0.3539 -3.4435
H -0.6445 1.7347 1.9335
H -1.5982 -1.8756 -1.0822
H 0.5645 0.2228 4.2756
H -1.7082 0.5194 -1.4643
C 0.0874 -2.3036 -2.4006
C -0.6988 -1.3813 -1.4572
C 1.6661 -0.9844 -1.0571
C 1.3657 2.2220 2.5648
C -0.9849 -1.1637 -4.4029
H 2.2573 -2.4508 -2.5885
O 0.5549 2.9080 4.7560
H 1.5890 -0.9675 -3.2355
H 0.1190 -3.0271 -4.4272
H 1.8208 4.0254 3.6680
C 1.4999 -1.6869 -2.4217
H 2.4810 -1.3884 -0.4629
H -0.2091 0.5162 -2.3673
C -1.1010 -0.0774 -2.1445
C 0.3211 -1.1813 -0.3465
H 1.6485 2.6094 1.5848
O 1.4594 -0.7412 2.0051
H -0.1036 -0.5757 -4.6731
H -1.5244 -1.3599 -5.3304
H -2.1562 0.5847 -3.9069
H -2.1262 0.5183 3.5464
H 2.2250 1.6931 2.9792
H -2.7642 -0.9135 -3.2230
F -1.6351 2.6522 4.2177

Rotational constants (GHz): 0.825, 0.144, 0.139

**O=C(O[C@@H]1CC[C@@H]2CCCC[C@@H]21)[C@H]1CCO[C@H](F)[C@@H]1O, C15H23FO4**

43
O=C(O[C@@H]1CC[C@@H]2CCCC[C@@H]21)[C@H]1CCO[C@H](F)[C@@H]1O
C -0.2667 -1.2798 -1.9462
C -1.6495 2.7584 -0.0762
H 1.8413 1.6364 3.8710
H 0.4808 2.8996 -0.3611
H 1.4833 -0.1060 -1.4357
C -0.5232 -0.0913 2.1621
H -1.3375 -0.7826 2.3786
C -1.7157 1.2911 0.3031
H 3.1149 -1.8869 -2.2067
C 0.3890 -3.3542 -3.1506
H -0.1731 4.2571 0.5448
C 1.4009 1.7970 1.7643
C 2.0820 -1.8466 -2.5408
C 1.1990 -1.1542 -1.5214
H -2.7099 0.8544 0.2718
H -0.2456 0.6619 4.1429
F 0.2213 -2.7392 -4.3794
H 2.1431 2.5955 1.7101
O 1.6967 -3.2099 -2.7330
C -0.2562 3.1825 0.3925
H -1.8279 2.9194 -1.1376
H 1.3392 -1.6219 -0.5433
C -0.5972 -2.7503 -2.1667
C -1.2090 -0.6764 -0.9317
H 0.2069 -4.4163 -3.2924
O -2.1444 -1.2632 -0.4352
H -0.4560 -3.2866 -1.2211
C -1.0781 1.2496 1.6930
H -0.4186 -0.7449 -2.8879
H 2.4605 0.3150 2.9087
C -0.0034 2.3788 1.6837
H -1.8734 1.5383 2.3867
H 2.0432 -1.3237 -3.4983
O -1.8919 -2.9595 -2.6722
H -2.4928 -2.6553 -1.9838
H 1.5598 1.1675 0.8843
C 1.5995 0.9721 3.0400
H 0.6449 -0.8109 3.8365
H -0.1592 3.0206 2.5543
H -2.4221 3.2881 0.4844
H 0.0796 -0.5513 1.3757
O -0.8856 0.5884 -0.6585
C 0.3511 0.1393 3.3913

Rotational constants (GHz): 0.619, 0.194, 0.181

**O=C(O[C@@H]1CC[C@@H]2CCCC[C@H]21)[C@H]1CCO[C@@H](F)[C@@H]1O, C15H23FO4**

43
O=C(O[C@@H]1CC[C@@H]2CCCC[C@H]21)[C@H]1CCO[C@@H](F)[C@@H]1O
O 0.0592 0.4693 -0.2580
H 3.0336 1.5447 0.2672
F 4.4628 3.4851 -1.1335
H 1.0645 2.7328 -3.3264
C 0.0172 -2.3547 1.2177
C -0.6995 -0.6944 -0.6538
C 2.2817 2.8992 -1.8639
H -3.2850 -2.3946 1.9493
H 0.4259 -3.0341 0.4625
C -2.8702 -3.1004 1.2220
C 2.6605 3.5633 0.9667
H 2.9278 2.0840 -2.2015
H 1.6027 1.7117 1.2778
H -1.4809 -4.7394 1.1875
H -3.6827 -0.7301 0.0844
H -1.4388 -0.7866 1.3282
C -1.0555 -1.4940 0.5805
H 3.2401 4.8302 -1.9969
H 3.6295 3.4910 1.4587
O 1.5767 3.4570 -2.9507
C 2.1831 2.1906 0.4931
C -2.0485 -0.3454 -1.3118
O 2.7459 4.5180 -0.0984
C -3.0851 -1.2803 -0.6452
C -2.2375 -2.3208 0.0854
H -0.9138 -2.4759 3.1499
C 1.3559 2.3819 -0.7717
H -3.6982 -3.7140 0.8620
H -2.2783 0.7048 -1.1347
C -1.8124 -3.9758 1.8978
H -3.7725 -1.7211 -1.3651
O 0.5300 0.8414 -2.4195
H -1.8516 -3.0387 -0.6515
H -0.0739 -1.2771 -1.3307
H 0.8437 -1.7436 1.5846
C 3.1809 4.0033 -1.2949
H -1.9947 -0.4868 -2.3882
H 1.9458 3.9974 1.6620
H 0.5921 3.1455 -0.5909
H 0.1450 -3.8284 2.7973
C 0.6238 1.1539 -1.2530
C -0.6010 -3.1645 2.3592
H -2.2482 -4.5046 2.7464

Rotational constants (GHz): 0.787, 0.146, 0.131

**O=C(O[C@@H]1CC[C@@H]2CCCC[C@@H]2O1)c1[nH]ncc1/N=C/C1CC1, C17H23N3O3**

46
O=C(O[C@@H]1CC[C@@H]2CCCC[C@@H]2O1)c1[nH]ncc1/N=C/C1CC1
C -3.2168 0.0660 -1.7992
C -1.2305 2.8443 -0.4657
C 1.3938 2.6674 -0.1215
N -1.2843 5.0612 0.0313
C 0.0622 3.2767 -0.1940
O 2.7114 0.2860 1.0926
H 3.4535 1.3654 -0.3871
H -3.1621 2.2548 -1.9578
C -2.0225 4.0037 -0.3017
H -2.5077 -0.7397 0.1189
H -2.5221 -1.7982 -2.7963
O 1.3977 1.3821 -0.4882
H 3.6932 -0.8685 -1.2282
H -1.4214 -1.2337 2.4526
H -1.2047 -0.8040 -1.9964
C 2.0003 -2.0085 0.6018
H -3.8430 -1.7332 -0.6545
C -0.3258 -2.7327 1.3388
C -2.2487 -1.0740 -2.0446
C 2.6364 0.6665 -0.2373
C 2.6731 -0.4798 -1.2261
H 3.0450 -2.3343 0.6390
H -3.0921 4.0992 -0.3750
H 0.4164 0.4686 2.4407
C 0.4260 -0.3734 1.7464
C 1.8732 -0.8006 1.5262
N -1.6355 1.5399 -0.7557
H 0.0055 -1.8463 3.2680
H 1.8187 -2.4422 -1.5056
C -3.0314 -1.0330 -0.7787
H 0.6801 -1.2346 -0.9287
C -0.3877 -1.5440 2.2921
C 1.7072 -1.5889 -0.8344
N -0.0379 4.5990 0.0802
H 1.5343 -3.5244 2.0470
C -2.6613 1.3960 -1.5021
O 2.3619 3.3005 0.2310
H -0.7947 -2.4626 0.3893
H 2.2974 -1.0637 2.4978
H 1.1698 -3.9823 0.3930
C 1.1211 -3.1544 1.1038
H -0.8927 -3.5738 1.7409
H 0.7322 5.1975 0.3247
H 2.4636 -0.0846 -2.2194
H -0.0207 -0.0229 0.8160
H -4.1303 0.0634 -2.3738

Rotational constants (GHz): 0.336, 0.231, 0.165

**O=C(O[C@@H]1CC[C@@H]2CCCC[C@@H]2O1)c1[nH]ncc1/N=C\C1CC1, C17H23N3O3**

46
O=C(O[C@@H]1CC[C@@H]2CCCC[C@@H]2O1)c1[nH]ncc1/N=C\C1CC1
H 1.2792 -0.7944 0.0537
H 0.6858 2.4217 2.0103
H 2.3400 1.4397 0.3654
H 2.0347 -1.1218 2.9833
H -1.4141 -3.1364 2.5438
C 1.2711 -2.8596 1.9925
C -0.0081 -0.7623 2.5223
H 0.5194 -0.8025 -2.5537
H 0.3283 -2.9603 0.0478
C -1.2488 2.1760 0.4477
O -0.1679 1.3827 0.4484
H 2.6899 1.0391 2.0484
O 0.0373 0.6710 2.6604
C -3.3414 1.1823 -2.3899
H -3.7323 0.6580 -3.2438
N -4.0046 2.2145 -1.8681
H 2.3704 2.4495 -2.1908
H 2.9060 -1.0181 0.6864
C 1.9157 -0.6251 0.9249
H 1.1064 -3.3051 2.9782
H 1.4659 2.2387 -4.5358
H 1.6213 0.4268 -4.4219
H 2.5166 0.6342 -2.0953
C -1.1905 -2.7409 1.5478
C 0.1418 -3.3052 1.0687
C 1.4744 1.3638 -3.9053
C -0.1049 0.0770 -2.3869
C -2.1446 0.9260 -1.6916
C 0.6433 1.3979 1.6496
H -0.2580 -1.0959 3.5320
C 1.9951 0.8654 1.2247
H -2.0653 -0.7909 1.9469
C -1.1261 -1.2180 1.5916
C -2.1286 1.8803 -0.6814
H -2.0000 -3.0556 0.8891
H -3.5561 3.3664 -0.2463
N -3.2614 2.6125 -0.8417
N -1.2759 -0.1468 -1.9361
C 2.0074 1.4880 -2.5195
H 0.1073 -4.3949 1.0319
H -0.9637 -0.8474 0.5802
H -0.0834 2.2457 -2.5816
O -1.4871 3.0381 1.2592
H 2.2332 -3.2349 1.6363
C 0.5155 1.3610 -2.7330
C 1.3569 -1.3401 2.1513

Rotational constants (GHz): 0.357, 0.214, 0.193